**Reaction enthalpies from bond strengths, computed (gas phase, 298.15 K, bond dissociation enthalpies in kJ/mol, ±2 kJ/mol)**

CC(=O)OCC=Cc1cccc(N)c1 + [H][H] -> Nc1ccccc1 + C=CCOC(C)=O
Broken: C-C in CC(=O)OCC=Cc1cccc(N)c1 489.9, H-H in [H][H] 435.4
Formed: C-H in Nc1ccccc1 470.3, C-H in C=CCOC(C)=O 465.6
ΔH = 925.3 - 935.9 = -10.6 kJ/mol